## Acidities, computed (gas phase, 298.15 K, ±1.9 kJ/mol)

### CS(=O)CC(=O)F

ion formed: atom | deprotonation enthalpy (kJ/mol)
CS(=O)[CH-]C(=O)F: C | 1409.1

### COC(C)(C)CC(N)=O

COC(C)(C)CC([NH-])=O: N | 1502.7
COC(C)(C)[CH-]C(N)=O: C | 1544.3